## Isomers, calculated (gas phase, 298.15 K)

### C8H14OS2 (±0.02 eV)

isomer,relative enthalpy (eV)
CS[C@@H]1CO[C@H]2CCCS[C@H]21,0.335
CS[C@@H]1CCC(=O)[C@@H](SC)C1,0.000
C=C[C@@H](CC)S/C=C/[S@@](C)=O,1.988
C=C(C)CSSCCC(C)=O,0.327
C1CC[C@@H]2SCSC[C@H]2OC1,0.421
CS[C@@H]1CCC=C[C@H]1[S@](C)=O,1.129

### C12H14N10O2 (±0.015 eV)

isomer,relative enthalpy (eV)
C=Cn1nnc(N[C@@H](c2ncco2)[C@H](NC(C)=O)n2cnnc2)n1,0.042
C=Cn1nnc(N[C@@H](c2ncco2)[C@@H](NC(C)=O)n2cnnc2)n1,0.000

### C8H17NO2S (±0.01 eV)

isomer,relative enthalpy (eV)
CO/C(C[S@@](C)=O)=N\CC(C)C,0.154
CO/C(C[S@@](C)=O)=N/CC(C)C,0.000

### C18H32 (±0.012 eV)

isomer,relative enthalpy (eV)
C1CCC(CC[C@@H]2CCC[C@H]3CCCC[C@H]32)CC1,0.339
C1CCC(CC[C@@H]2CCC[C@@H]3CCCC[C@H]32)CC1,0.101
C1CCC(CC[C@@H]2CCC[C@@H]3CCCC[C@@H]32)CC1,0.000
C1CCC(CC[C@@H]2CCC[C@H]3CCCC[C@@H]32)CC1,0.105

### C5H9NO3S (±0.009 eV)

isomer,relative enthalpy (eV)
C/C(=C\C(N)=O)S(C)(=O)=O,0.000
C/C(=C/C(N)=O)S(C)(=O)=O,0.095

### C5H6BF3N4O4 (±0.012 eV)

isomer,relative enthalpy (eV)
NNc1oc(B(O)O/C=N\O)nc1C(F)(F)F,0.000
NNc1oc(B(O)O/C=N/O)nc1C(F)(F)F,0.059

### C18H27BrN2 (±0.013 eV)

isomer,relative enthalpy (eV)
Brc1cc[nH]c1N[C@@H]1CC[C@@H]2[C@H]3CCCC[C@H]3CCC[C@@H]21,0.110
Brc1cc[nH]c1N[C@@H]1CC[C@@H]2[C@@H]3CCCC[C@@H]3CCC[C@@H]21,0.315
Brc1cc[nH]c1N[C@@H]1CC[C@@H]2[C@H]3CCCC[C@@H]3CCC[C@@H]21,0.000
Brc1cc[nH]c1N[C@@H]1CC[C@@H]2[C@H]1CCC[C@H]1CCCC[C@@H]12,0.037

### C5H6N2O2 (±0.018 eV)

isomer,relative enthalpy (eV)
N#CC[N@@]1C[C@H]1C(=O)O,0.834
CC(=O)O[N@@]1C[C@H]1C#N,2.338
N#CC[C@@H]1C[C@H]1[N+](=O)[O-],3.357
O=C(O)N1C=CNC=C1,0.000
CC#C[C@@H]1N[C@H]1[N+](=O)[O-],5.043